Distorted molecules: computed positions (Å) and forces (eV/Å, ±0.009); atoms in the order of the SMILES, hydrogens last

O=C1N[C@H](c2ccccc2)[C@@H]1O:

Energy above the relaxed shape: 1.199 eV

atom x y z Fx Fy Fz
O1 1.742 1.799 2.878 1.181 1.166 1.134
C2 1.074 0.906 2.500 -1.764 -0.252 -1.708
N3 1.374 -0.305 1.929 -1.512 0.093 -0.064
C4 0.055 -0.570 1.325 -0.096 1.325 1.778
C5 -0.093 -0.472 -0.130 0.679 -1.211 -1.212
C6 0.811 0.164 -0.974 3.056 2.420 5.596
C7 0.727 0.364 -2.272 -3.801 -2.281 -2.223
C8 -0.394 -0.291 -2.844 0.772 0.496 -2.423
C9 -1.264 -1.096 -2.076 1.409 1.828 -3.815
C10 -1.077 -1.206 -0.769 -1.954 -0.377 3.261
C11 -0.486 0.782 2.143 1.320 -1.631 -1.308
O12 -1.169 1.709 1.350 -0.190 -0.207 1.681
H13 2.237 -0.793 1.834 0.436 -0.112 -0.060
H14 -0.424 -1.459 1.690 -0.093 -0.500 0.164
H15 1.643 0.722 -0.415 -0.978 -0.911 -0.764
H16 1.341 0.936 -2.866 1.452 1.108 -0.893
H17 -0.474 -0.143 -3.992 -0.420 -0.569 2.115
H18 -2.062 -1.506 -2.612 -1.121 -0.869 -0.328
H19 -1.896 -1.714 -0.209 1.044 0.177 -0.098
H20 -1.091 0.490 3.003 -0.028 0.288 -0.208
H21 -0.705 1.873 0.542 0.608 0.019 -0.629

Clc1ccc(C/C=C/c2ccncc2)cc1:

Energy above the relaxed shape: 2.844 eV

atom x y z Fx Fy Fz
Cl1 -0.607 -1.108 -5.457 0.052 0.077 -0.162
C2 -0.096 -1.347 -3.819 -0.133 0.397 -1.538
C3 1.129 -0.844 -3.406 0.146 0.107 -0.072
C4 1.532 -1.043 -2.090 1.540 0.770 0.090
C5 0.728 -1.737 -1.188 6.333 2.957 0.968
C6 1.153 -1.914 0.242 -0.459 -0.222 -0.031
C7 0.698 -0.819 1.168 -0.046 0.050 -0.084
C8 0.025 0.276 0.799 0.023 -0.048 0.021
C9 -0.400 1.349 1.705 -0.008 0.002 0.024
C10 -0.766 2.589 1.183 0.002 0.018 0.001
C11 -1.148 3.612 2.042 0.010 -0.044 0.026
N12 -1.200 3.486 3.369 -0.002 0.009 -0.017
C13 -0.863 2.291 3.866 0.002 -0.003 -0.017
C14 -0.466 1.210 3.094 0.010 -0.003 -0.031
C15 -0.307 -2.068 -1.838 -8.578 -7.414 9.759
C16 -0.916 -2.042 -2.942 -1.004 1.649 -7.008
H17 1.755 -0.308 -4.104 -0.018 -0.016 0.018
H18 2.485 -0.649 -1.762 0.128 0.105 -0.141
H19 2.243 -1.981 0.296 -0.035 0.015 -0.116
H20 0.778 -2.868 0.623 -0.067 -0.006 -0.046
H21 0.969 -0.953 2.209 0.008 -0.016 -0.008
H22 -0.215 0.421 -0.248 -0.005 0.005 -0.001
H23 -0.744 2.760 0.115 -0.004 0.001 -0.009
H24 -1.425 4.579 1.645 -0.011 0.025 -0.013
H25 -0.919 2.194 4.942 -0.001 -0.002 0.021
H26 -0.230 0.271 3.574 0.000 0.000 0.003
H27 -1.137 -2.769 -0.943 2.035 1.710 -2.171
H28 -1.865 -2.429 -3.284 0.083 -0.121 0.536

C=C[C@H](Br)C[C@@H](C=C)C(C)=O:

Energy above the relaxed shape: 0.405 eV

atom x y z Fx Fy Fz
C1 1.423 -2.261 -2.980 -0.664 1.059 0.132
C2 0.593 -1.236 -2.710 0.301 -0.223 -2.087
C3 -0.010 -1.064 -1.400 -0.538 1.841 0.331
Br4 -1.973 -1.341 -1.532 0.139 -0.088 -0.050
C5 0.225 0.370 -0.894 1.042 -1.148 1.717
C6 -0.303 0.593 0.519 -0.876 0.812 0.735
C7 0.347 -0.287 1.553 -2.400 -2.185 1.355
C8 -0.338 -1.223 2.327 0.742 2.678 -2.486
C9 -0.089 2.067 0.975 -0.322 -1.509 -0.161
C10 -0.997 2.609 2.035 0.475 -0.052 1.247
O11 0.804 2.694 0.487 0.932 1.066 -0.388
H12 1.665 -2.974 -2.221 0.098 -0.351 0.286
H13 1.872 -2.366 -3.941 0.241 -0.088 -0.429
H14 0.321 -0.482 -3.520 0.406 -1.055 1.214
H15 0.314 -1.778 -0.677 0.201 -0.542 0.359
H16 -0.134 1.100 -1.552 -0.839 0.898 -1.053
H17 1.301 0.578 -0.815 -0.020 -0.385 -0.301
H18 -1.394 0.456 0.551 0.230 -0.319 0.003
H19 1.393 -0.212 1.709 0.952 0.210 -0.089
H20 -1.410 -1.328 2.215 0.060 -0.114 0.043
H21 0.188 -1.836 2.999 0.461 -0.607 0.798
H22 -0.574 3.564 2.422 -0.544 -0.659 -0.403
H23 -1.082 1.882 2.884 0.100 0.527 -0.735
H24 -1.993 2.721 1.624 -0.174 0.233 -0.039

O=C(CCCl)C[C@H](O)c1ccc(C(F)(F)F)cc1:

Energy above the relaxed shape: 0.159 eV

atom x y z Fx Fy Fz
O1 1.319 -0.736 -3.204 0.014 -0.005 0.023
C2 0.686 0.210 -2.781 -0.055 -0.048 -0.105
C3 0.428 1.410 -3.672 -1.229 -0.735 -1.814
C4 1.732 1.976 -4.194 -0.085 -0.064 -0.106
Cl5 2.708 2.625 -2.842 -0.012 0.001 0.026
C6 0.135 0.254 -1.382 0.012 0.018 0.005
C7 0.521 -0.965 -0.549 -0.002 -0.009 0.018
O8 0.023 -2.149 -1.138 -0.004 -0.006 0.001
C9 -0.036 -0.840 0.846 0.015 0.019 -0.008
C10 0.561 0.041 1.746 -0.026 -0.012 0.018
C11 0.041 0.211 3.022 0.014 0.006 0.005
C12 -1.087 -0.507 3.401 -0.002 0.009 0.017
C13 -1.652 -0.370 4.782 -0.031 -0.022 0.003
F14 -2.988 -0.266 4.764 0.015 -0.003 -0.006
F15 -1.179 0.704 5.421 0.013 0.013 0.003
F16 -1.364 -1.437 5.543 0.004 0.008 -0.005
C17 -1.686 -1.394 2.513 0.012 -0.008 -0.021
C18 -1.161 -1.560 1.238 -0.007 0.004 0.007
H19 -0.138 2.177 -3.145 -0.057 -0.017 -0.064
H20 -0.225 1.027 -4.606 1.414 0.837 2.029
H21 1.566 2.795 -4.885 0.009 0.006 0.002
H22 2.326 1.200 -4.667 0.002 0.005 0.007
H23 -0.955 0.334 -1.443 -0.011 -0.001 -0.001
H24 0.488 1.178 -0.915 -0.004 0.004 0.003
H25 1.613 -1.008 -0.486 0.002 0.006 -0.008
H26 0.479 -2.230 -1.982 0.004 0.001 -0.013
H27 1.444 0.594 1.453 0.015 0.006 -0.008
H28 0.508 0.892 3.717 -0.006 -0.003 -0.008
H29 -2.559 -1.953 2.818 -0.011 -0.002 0.003
H30 -1.612 -2.252 0.545 -0.003 -0.007 -0.003